Reaction energies, calculated (gas phase, 298.15 K, from a machine-learned potential, ±3 kJ/mol)

| reaction | reaction enthalpy (kJ/mol) | ΔG (kJ/mol) | log10 K |
| --- | --- | --- | --- |
| CC(=O)C(=C=O)Cc1ccncc1 + chlorine, ClCl ⇌ CC(=O)C(=C=O)C(Cl)c1ccncc1 + hydrogen chloride, Cl | -112 | -109 | 19.1 |
| C=Cc1c[nH]c2cc(-c3ccccc3)ccc12 + chlorine, ClCl ⇌ C=Cc1c[nH]c2c(Cl)c(-c3ccccc3)ccc12 + hydrogen chloride, Cl | -121 | -118 | 20.7 |
| NN1CCC(C(F)(F)F)C1 + chlorine, ClCl ⇌ NN1CCC(Cl)(C(F)(F)F)C1 + hydrogen chloride, Cl | -108 | -104 | 18.1 |
| CC(=O)Nc1ccc([N+](=O)[O-])o1 + nitric acid, O[N+](=O)[O-] ⇌ CC(=O)Nc1cc([N+](=O)[O-])c([N+](=O)[O-])o1 + water, O | -68 | -64 | 11.2 |